# Computed bonds broken and formed (isolated molecules, 298.15 K, bond dissociation enthalpies in kJ/mol, machine-learned potential, ±2 kJ/mol)

NN1CCN(S)CC1 + chloromethane, CCl → methane, C + NN1CCN(S)C(Cl)C1; broken H-C in NN1CCN(S)CC1 397.2, C-Cl in chloromethane, CCl 349.7; formed H-C in methane, C 438.0, C-Cl in NN1CCN(S)C(Cl)C1 346.5; ΔH 746.9 - 784.5 = -37.6 kJ/mol

NN1CCN([N+](=O)[O-])CC1 + chloromethane, CCl → methane, C + NN1CCN([N+](=O)[O-])CC1Cl; broken H-C in NN1CCN([N+](=O)[O-])CC1 393.2, C-Cl in chloromethane, CCl 349.7; formed H-C in methane, C 438.0, C-Cl in NN1CCN([N+](=O)[O-])CC1Cl 344.5; ΔH 742.9 - 782.5 = -39.6 kJ/mol

NN1CCNCC1 + hydrogen peroxide, OO → water, O + NN1CCN(O)CC1; broken H-N in NN1CCNCC1 399.6, O-O in hydrogen peroxide, OO 209.5; formed H-O in water, O 496.4, N-O in NN1CCN(O)CC1 265.2; ΔH 609.1 - 761.6 = -152.5 kJ/mol